**Computed bond lengths and angles (isolated molecules, atoms numbered as in the SMILES, hydrogens last)**

**N#Cc1ccc(Cc2cccc(CCl)c2)cc1**

bond	length (Å)
N1#C2	1.158
C2-C3	1.434
C3:C4	1.398
C4:C5	1.385
C5:C6	1.397
C6-C7	1.509
C7-C8	1.509
C8:C9	1.397
C9:C10	1.387
C10:C11	1.392
C11:C12	1.390
C12-C13	1.493
C13-Cl14	1.799
C12:C15	1.395
C6:C16	1.393
C16:C17	1.389
C17:C3	1.394
C15:C8	1.390

angle	value (degrees)
N1-C2-C3	179.8
C2-C3-C4	120.0
C2-C3-C17	119.9
C4-C3-C17	120.1
C3-C4-C5	119.7
C4-C5-C6	120.8
C5-C6-C7	120.1
C5-C6-C16	118.9
C7-C6-C16	121.0
C6-C7-C8	112.5
C7-C8-C9	120.2
C7-C8-C15	121.0
C9-C8-C15	118.8
C8-C9-C10	120.5

**CCO[C@]1(C#N)CC[C@H]2NCC[C@H]2[C@@H]1N(C)[C@@H]1CCCSC1**

bond	length (Å)
C1-C2	1.508
C2-O3	1.427
O3-C4	1.407
C4-C5	1.489
C5#N6	1.157
C4-C7	1.533
C7-C8	1.519
C8-C9	1.522
C9-N10	1.464
N10-C11	1.478
C11-C12	1.547
C12-C13	1.539
C13-C14	1.545
C14-N15	1.457
N15-C16	1.449
N15-C17	1.462
C17-C18	1.534
C18-C19	1.532
C19-C20	1.520
C20-S21	1.821
S21-C22	1.817
C14-C4	1.574
C22-C17	1.533
C13-C9	1.538

angle	value (degrees)
C1-C2-O3	107.0
C2-O3-C4	116.0
O3-C4-C5	108.9
O3-C4-C7	105.5
O3-C4-C14	113.0
C5-C4-C7	106.9
C5-C4-C14	107.3
C7-C4-C14	114.9
C4-C5-N6	179.1
C4-C7-C8	112.6
C7-C8-C9	111.5
C8-C9-N10	110.0
C8-C9-C13	111.0
N10-C9-C13	104.8

**NNc1nccnc1Br**

bond	length (Å)
N1-N2	1.405
N2-C3	1.363
C3:N4	1.326
N4:C5	1.342
C5:C6	1.376
C6:N7	1.349
N7:C8	1.299
C8-Br9	1.895
C8:C3	1.421

angle	value (degrees)
N1-N2-C3	120.7
N2-C3-N4	118.9
N2-C3-C8	121.6
N4-C3-C8	119.6
C3-N4-C5	117.1
N4-C5-C6	122.5
C5-C6-N7	120.7
C6-N7-C8	117.0
N7-C8-Br9	117.8
N7-C8-C3	123.2
Br9-C8-C3	119.0

**OC/N=C\C=C/[C@H]1CO1**

bond	length (Å)
O1-C2	1.405
C2-N3	1.446
N3=C4	1.277
C4-C5	1.462
C5=C6	1.343
C6-C7	1.471
C7-C8	1.468
C8-O9	1.423
O9-C7	1.436

angle	value (degrees)
O1-C2-N3	109.3
C2-N3-C4	119.9
N3-C4-C5	126.7
C4-C5-C6	124.6
C5-C6-C7	126.7
C6-C7-C8	119.6
C6-C7-O9	114.6
C8-C7-O9	58.7
C7-C8-O9	59.5
C8-O9-C7	61.8

**OC/N=C\C=C\[C@H]1CO1**

bond	length (Å)
O1-C2	1.406
C2-N3	1.446
N3=C4	1.276
C4-C5	1.460
C5=C6	1.339
C6-C7	1.476
C7-C8	1.470
C8-O9	1.427
O9-C7	1.423

angle	value (degrees)
O1-C2-N3	109.2
C2-N3-C4	119.4
N3-C4-C5	127.3
C4-C5-C6	121.1
C5-C6-C7	123.4
C6-C7-C8	120.8
C6-C7-O9	116.5
C8-C7-O9	59.1
C7-C8-O9	58.8
C8-O9-C7	62.1

**CN[C@H]1C[C@@H]2OCC[C@H]2[C@H](O)N1B(O)O**

bond	length (Å)
C1-N2	1.462
N2-C3	1.455
C3-C4	1.536
C4-C5	1.518
C5-O6	1.414
O6-C7	1.436
C7-C8	1.546
C8-C9	1.523
C9-C10	1.518
C10-O11	1.419
C10-N12	1.455
N12-B13	1.430
B13-O14	1.378
B13-O15	1.362
N12-C3	1.463
C9-C5	1.517

angle	value (degrees)
C1-N2-C3	112.9
N2-C3-C4	110.7
N2-C3-N12	111.4
C4-C3-N12	110.7
C3-C4-C5	107.6
C4-C5-O6	113.3
C4-C5-C9	111.4
O6-C5-C9	104.0
C5-O6-C7	106.5
O6-C7-C8	107.3
C7-C8-C9	102.4
C8-C9-C10	119.3
C8-C9-C5	101.1
C10-C9-C5	110.0